Electron affinities of radicals, calculated (gas phase, 298.15 K, from a machine-learned potential, ±0.5 kcal/mol):

radical: anion, electron affinity (kcal/mol)
CC#CCC([NH])(O)C1CCC1: CC#CCC([NH-])(O)C1CCC1, 35.6
CC#CCC(N)([O])C1CCC1: CC#CCC(N)([O-])C1CCC1, 53.4
CC#CCC(N)([O])F: CC#CCC(N)([O-])F, 69.4
CC#CCC([NH])O: CC#CCC([NH-])O, 34.0
CC#CCC(N)[O]: CC#CCC(N)[O-], 51.7
[CH2]C(=O)CC(N)(O)CC#N: [CH2-]C(=O)CC(N)(O)CC#N, 64.8
CC(=O)[CH]C(N)(O)CC#N: CC(=O)[CH-]C(N)(O)CC#N, 64.5
CC(=O)CC([NH])(O)CC#N: CC(=O)CC([NH-])(O)CC#N, 51.1
CC(=O)CC(N)([O])CC#N: CC(=O)CC(N)([O-])CC#N, 72.9
CC(=O)CC(N)(O)[CH]C#N: CC(=O)CC(N)(O)[CH-]C#N, 46.7